# Bonds broken and formed, computed (gas phase, 298.15 K, bond dissociation enthalpies in kJ/mol, from a machine-learned potential, ±2 kJ/mol)

CNC(=O)NCCN + CCl (chloromethane) → C (methane) + CNC(=O)NC(Cl)CN: ΔH -41 kJ/mol
  broken: H-C in CNC(=O)NCCN 389, C-Cl in CCl (chloromethane) 350
  formed: H-C in C (methane) 438, C-Cl in CNC(=O)NC(Cl)CN 342